# Bonds broken and formed (calculated, gas phase, 298.15 K, bond dissociation enthalpies in kJ/mol, ±2 kJ/mol)

C#CC1CC(C#C)C(=O)O1 + hydrogen chloride (Cl) → chloroacetylene (C#CCl) + C#CC1CCOC1=O: ΔH 68.7 kJ/mol
  broken: C-C in C#CC1CC(C#C)C(=O)O1 503.8, Cl-H in hydrogen chloride (Cl) 431.1
  formed: C-Cl in chloroacetylene (C#CCl) 458.6, C-H in C#CC1CCOC1=O 407.6

C#CC1CC(C#N)C(=O)O1 + chlorine (ClCl) → hydrogen chloride (Cl) + C#CC1OC(=O)C(C#N)C1Cl: ΔH -106.8 kJ/mol
  broken: H-C in C#CC1CC(C#N)C(=O)O1 428.3, Cl-Cl in chlorine (ClCl) 242.0
  formed: H-Cl in hydrogen chloride (Cl) 431.1, C-Cl in C#CC1OC(=O)C(C#N)C1Cl 346.0